Conformers of CC(=O)NC[C@H](F)C(C)(C)C (calculated, isolated molecules, atoms numbered as in the SMILES, hydrogens last, machine-learned potential, ±0.4 kJ/mol):

{"conformer": "1", "shape": "C1-C2-N4-C5 175°; C2-N4-C5-C6 -86°; N4-C5-C6-F7 -62°; C5-C6-C8-C9 -64°", "relative_energy_kj_per_mol": 0.00}
{"conformer": "2", "shape": "C1-C2-N4-C5 172°; C2-N4-C5-C6 -82°; N4-C5-C6-F7 -62°; C5-C6-C8-C9 59°", "relative_energy_kj_per_mol": 0.09}
{"conformer": "3", "shape": "C1-C2-N4-C5 180°; C2-N4-C5-C6 114°; N4-C5-C6-F7 55°; C5-C6-C8-C9 -58°", "relative_energy_kj_per_mol": 3.92}
{"conformer": "4", "shape": "C1-C2-N4-C5 180°; C2-N4-C5-C6 114°; N4-C5-C6-F7 54°; C5-C6-C8-C9 -176°", "relative_energy_kj_per_mol": 4.68}
{"conformer": "5", "shape": "C1-C2-N4-C5 -174°; C2-N4-C5-C6 117°; N4-C5-C6-F7 -59°; C5-C6-C8-C9 -65°", "relative_energy_kj_per_mol": 11.94}